Calculated forces (±0.2 kcal/mol/Å), one bond to hydrogen stretched or pressed. Atoms in the order of the SMILES, hydrogens last

molecule                              bond    relaxed length (Å)  length (Å)  force on H, away from its neighbour (kcal/mol/Å)  energy above the relaxed shape (kcal/mol)
C#C[C@H]1C=C[C@@H](c2ccc(OC)cc2)C=C1  C6–H21  1.095               1.423       -95.3                                             21.5
CC(=O)OCSSCC(N)=O                     C1–H14  1.090               1.004       85.9                                              3.4
C/N=C(\C#N)Cc1ccc(Cl)cc1              C6–H18  1.087               1.196       -61.7                                             3.7
CN(C)CC(=O)NCS                        C8–H19  1.085               1.410       -105.1                                            23.2
C[C@@H](C[C@@H]1CO1)OC(=O)CF          C1–H13  1.087               1.196       -62.3                                             3.8
COC/C=C\[C@@H]1C[C@H]1C=O             C1–H11  1.093               0.962       143.6                                             8.2
CC(C)(C)Cc1cccc(C=O)c1                C9–H27  1.083               1.407       -108.8                                            23.8